**Effects of one substituent, calculated (gas phase, 298.15 K, machine-learned potential, ±0.02 eV)**

Bond dissociation enthalpy

substituent	molecule	product	bond dissociation enthalpy (eV)
trimethylsilyl	C[Si](C)(C)CC(=O)Oc1ccccc1	C[Si](C)(C)CC([O])=O + [c]1ccccc1	4.310
tert-butyl	CC(C)(C)CC(=O)Oc1ccccc1	CC(C)(C)CC([O])=O + [c]1ccccc1	4.325
4-aminophenyl	Nc1ccc(CC(=O)Oc2ccccc2)cc1	Nc1ccc(CC([O])=O)cc1 + [c]1ccccc1	4.334
silyl	O=C(C[SiH3])Oc1ccccc1	[O]C(=O)C[SiH3] + [c]1ccccc1	4.337
2-furyl	O=C(Cc1ccco1)Oc1ccccc1	[O]C(=O)Cc1ccco1 + [c]1ccccc1	4.341
dimethylphosphino	CP(C)CC(=O)Oc1ccccc1	CP(C)CC([O])=O + [c]1ccccc1	4.341
cyclopropyl	O=C(CC1CC1)Oc1ccccc1	[O]C(=O)CC1CC1 + [c]1ccccc1	4.342
isopropenyl	C=C(C)CC(=O)Oc1ccccc1	C=C(C)CC([O])=O + [c]1ccccc1	4.344
ethyl	CCCC(=O)Oc1ccccc1	CCCC([O])=O + [c]1ccccc1	4.345
4-methoxyphenyl	COc1ccc(CC(=O)Oc2ccccc2)cc1	COc1ccc(CC([O])=O)cc1 + [c]1ccccc1	4.345
cyclobutyl	O=C(CC1CCC1)Oc1ccccc1	[O]C(=O)CC1CCC1 + [c]1ccccc1	4.348
4-methylphenyl	Cc1ccc(CC(=O)Oc2ccccc2)cc1	Cc1ccc(CC([O])=O)cc1 + [c]1ccccc1	4.350
methyl	CCC(=O)Oc1ccccc1	CCC([O])=O + [c]1ccccc1	4.350
vinyl	C=CCC(=O)Oc1ccccc1	C=CCC([O])=O + [c]1ccccc1	4.359
allyl	C=CCCC(=O)Oc1ccccc1	C=CCCC([O])=O + [c]1ccccc1	4.359
methoxymethyl	COCCC(=O)Oc1ccccc1	COCCC([O])=O + [c]1ccccc1	4.360
4-chlorophenyl	O=C(Cc1ccc(Cl)cc1)Oc1ccccc1	[O]C(=O)Cc1ccc(Cl)cc1 + [c]1ccccc1	4.365
bromo	O=C(CBr)Oc1ccccc1	[O]C(=O)CBr + [c]1ccccc1	4.374
chloro	O=C(CCl)Oc1ccccc1	[O]C(=O)CCl + [c]1ccccc1	4.375
2-hydroxyethyl	O=C(CCCO)Oc1ccccc1	[O]C(=O)CCCO + [c]1ccccc1	4.377
aminomethyl	NCCC(=O)Oc1ccccc1	NCCC([O])=O + [c]1ccccc1	4.379
4-cyanophenyl	N#Cc1ccc(CC(=O)Oc2ccccc2)cc1	N#Cc1ccc(CC([O])=O)cc1 + [c]1ccccc1	4.384
benzyl	O=C(CCc1ccccc1)Oc1ccccc1	[O]C(=O)CCc1ccccc1 + [c]1ccccc1	4.388
propargyl	C#CCCC(=O)Oc1ccccc1	C#CCCC([O])=O + [c]1ccccc1	4.389
fluoromethyl	O=C(CCF)Oc1ccccc1	[O]C(=O)CCF + [c]1ccccc1	4.392
methoxy	COCC(=O)Oc1ccccc1	COCC([O])=O + [c]1ccccc1	4.395
chloromethyl	O=C(CCCl)Oc1ccccc1	[O]C(=O)CCCl + [c]1ccccc1	4.404
acetyl	CC(=O)CC(=O)Oc1ccccc1	CC(=O)CC([O])=O + [c]1ccccc1	4.406
carboxymethyl	O=C(O)CCC(=O)Oc1ccccc1	[O]C(=O)CCC(=O)O + [c]1ccccc1	4.414
formyl	O=CCC(=O)Oc1ccccc1	[O]C(=O)CC=O + [c]1ccccc1	4.418
methoxycarbonyl	COC(=O)CC(=O)Oc1ccccc1	COC(=O)CC([O])=O + [c]1ccccc1	4.421
hydroxymethyl	O=C(CCO)Oc1ccccc1	[O]C(=O)CCO + [c]1ccccc1	4.422
trifluoromethyl	O=C(CC(F)(F)F)Oc1ccccc1	[O]C(=O)CC(F)(F)F + [c]1ccccc1	4.428
phenoxy	O=C(COc1ccccc1)Oc1ccccc1	[O]C(=O)COc1ccccc1 + [c]1ccccc1	4.433
cyano	N#CCC(=O)Oc1ccccc1	N#CCC([O])=O + [c]1ccccc1	4.435
cyanomethyl	N#CCCC(=O)Oc1ccccc1	N#CCCC([O])=O + [c]1ccccc1	4.436
trifluoromethoxy	O=C(COC(F)(F)F)Oc1ccccc1	[O]C(=O)COC(F)(F)F + [c]1ccccc1	4.444
acetoxy	CC(=O)OCC(=O)Oc1ccccc1	CC(=O)OCC([O])=O + [c]1ccccc1	4.446
nitro	O=C(C[N+](=O)[O-])Oc1ccccc1	[O]C(=O)C[N+](=O)[O-] + [c]1ccccc1	4.492
methylsulfonyl	CS(=O)(=O)CC(=O)Oc1ccccc1	CS(=O)(=O)CC([O])=O + [c]1ccccc1	4.493

substituent	molecule	product	bond dissociation enthalpy (eV)
tert-butyl	CC(=O)C(C)(C)CC(C)(C)C	C[C](CC(C)(C)C)C(C)=O + [CH3]	3.191
isopropyl	CC(=O)C(C)(C)CC(C)C	C[C](CC(C)C)C(C)=O + [CH3]	3.294
methylthio	CSCC(C)(C)C(C)=O	CSC[C](C)C(C)=O + [CH3]	3.305
methylsulfonyl	CC(=O)C(C)(C)CS(C)(=O)=O	C[C](CS(C)(=O)=O)C(C)=O + [CH3]	3.306
carbamoyl	CC(=O)C(C)(C)CC(N)=O	C[C](CC(N)=O)C(C)=O + [CH3]	3.315
benzyl	CC(=O)C(C)(C)CCc1ccccc1	C[C](CCc1ccccc1)C(C)=O + [CH3]	3.323
dimethylamino	CC(=O)C(C)(C)CN(C)C	C[C](CN(C)C)C(C)=O + [CH3]	3.342
bromo	CC(=O)C(C)(C)CBr	C[C](CBr)C(C)=O + [CH3]	3.347
hydroxymethyl	CC(=O)C(C)(C)CCO	C[C](CCO)C(C)=O + [CH3]	3.349
mercapto	CC(=O)C(C)(C)CS	C[C](CS)C(C)=O + [CH3]	3.359
H	CC(=O)C(C)(C)C	C[C](C)C(C)=O + [CH3]	3.364
ethyl	CCCC(C)(C)C(C)=O	CCC[C](C)C(C)=O + [CH3]	3.366
methyl	CCC(C)(C)C(C)=O	CC[C](C)C(C)=O + [CH3]	3.368
phenyl	CC(=O)C(C)(C)Cc1ccccc1	C[C](Cc1ccccc1)C(C)=O + [CH3]	3.371
trifluoromethyl	CC(=O)C(C)(C)CC(F)(F)F	C[C](CC(F)(F)F)C(C)=O + [CH3]	3.371
vinyl	C=CCC(C)(C)C(C)=O	C=CC[C](C)C(C)=O + [CH3]	3.380
cyclopropyl	CC(=O)C(C)(C)CC1CC1	C[C](CC1CC1)C(C)=O + [CH3]	3.386
aminomethyl	CC(=O)C(C)(C)CCN	C[C](CCN)C(C)=O + [CH3]	3.396
chloro	CC(=O)C(C)(C)CCl	C[C](CCl)C(C)=O + [CH3]	3.416
acetyl	CC(=O)CC(C)(C)C(C)=O	C[C](CC(C)=O)C(C)=O + [CH3]	3.420
formyl	CC(=O)C(C)(C)CC=O	C[C](CC=O)C(C)=O + [CH3]	3.421
carboxy	CC(=O)C(C)(C)CC(=O)O	C[C](CC(=O)O)C(C)=O + [CH3]	3.443
fluoro	CC(=O)C(C)(C)CF	C[C](CF)C(C)=O + [CH3]	3.446
methoxycarbonyl	COC(=O)CC(C)(C)C(C)=O	COC(=O)C[C](C)C(C)=O + [CH3]	3.446
ethynyl	C#CCC(C)(C)C(C)=O	C#CC[C](C)C(C)=O + [CH3]	3.447
methoxy	COCC(C)(C)C(C)=O	COC[C](C)C(C)=O + [CH3]	3.451
acetamido	CC(=O)NCC(C)(C)C(C)=O	C[C](CNC(C)=O)C(C)=O + [CH3]	3.457
amino	CC(=O)C(C)(C)CN	C[C](CN)C(C)=O + [CH3]	3.468
nitro	CC(=O)C(C)(C)C[N+](=O)[O-]	C[C](C[N+](=O)[O-])C(C)=O + [CH3]	3.470
hydroxy	CC(=O)C(C)(C)CO	C[C](CO)C(C)=O + [CH3]	3.476
acetoxy	CC(=O)OCC(C)(C)C(C)=O	C[C](COC(C)=O)C(C)=O + [CH3]	3.479
cyano	CC(=O)C(C)(C)CC#N	C[C](CC#N)C(C)=O + [CH3]	3.480

Proton affinity

substituent	molecule	product	proton affinity (eV)
hydroxy	N#Cc1ccc(C(=O)C(=O)O)cc1	N#Cc1ccc(C(=[OH+])C(=O)O)cc1	8.203
H	N#Cc1ccc(C(=O)C=O)cc1	N#Cc1ccc(C(=[OH+])C=O)cc1	8.229
4-pyridyl	N#Cc1ccc(C(=O)C(=O)c2ccncc2)cc1	N#Cc1ccc(C(=[OH+])C(=O)c2ccncc2)cc1	8.254
methylthio	CSC(=O)C(=O)c1ccc(C#N)cc1	CSC(=O)C(=[OH+])c1ccc(C#N)cc1	8.285
carboxy	N#Cc1ccc(C(=O)C(=O)C(=O)O)cc1	N#Cc1ccc(C(=[OH+])C(=O)C(=O)O)cc1	8.345
acetoxy	CC(=O)OC(=O)C(=O)c1ccc(C#N)cc1	CC(=O)OC(=O)C(=[OH+])c1ccc(C#N)cc1	8.347
hydroxymethyl	N#Cc1ccc(C(=O)C(=O)CO)cc1	N#Cc1ccc(C(=[OH+])C(=O)CO)cc1	8.392
2-hydroxyethyl	N#Cc1ccc(C(=O)C(=O)CCO)cc1	N#Cc1ccc(C(=[OH+])C(=O)CCO)cc1	8.818